Electron affinities of radicals (calculated, isolated molecules, 298.15 K, machine-learned potential, ±2 kJ/mol)

radical	anion	electron affinity (kJ/mol)
Cc1ccc(COB([O])O)cc1	Cc1ccc(COB([O-])O)cc1	331